**Electron affinities of radicals (calculated, isolated molecules, 298.15 K, machine-learned potential, ±0.7 kcal/mol)**

radical: anion | electron affinity (kcal/mol)
[O]B(O)C1CCCC(NC(=O)Nc2cccnn2)C1: O=C(Nc1cccnn1)NC1CCCC(B([O-])O)C1 | 70.0
O=C([N]c1ccccn1)c1cnccn1: O=C([N-]c1ccccn1)c1cnccn1 | 70.4
O=C([N]C1CCCC(B(O)O)C1)Nc1cccnn1: O=C([N-]C1CCCC(B(O)O)C1)Nc1cccnn1 | 72.7
O=C([N]c1cccnn1)NC1CCCC(B(O)O)C1: O=C([N-]c1cccnn1)NC1CCCC(B(O)O)C1 | 79.6
O=C([N]c1cccnc1)Nc1nnnc2cnc(C(F)F)cc12: O=C([N-]c1cccnc1)Nc1nnnc2cnc(C(F)F)cc12 | 87.2
O=C([N]c1nnnc2cnc(C(F)F)cc12)Nc1cccnc1: O=C([N-]c1nnnc2cnc(C(F)F)cc12)Nc1cccnc1 | 103.9